Calculated bonds broken and formed (isolated molecules, 298.15 K, bond dissociation enthalpies in kcal/mol, from a machine-learned potential, ±0.5 kcal/mol):

CC(=O)c1cc(Cc2ccccc2)on1 + water (O) → CC(=O)c1cc(CO)on1 + benzene (c1ccccc1)
Broken: C-C in CC(=O)c1cc(Cc2ccccc2)on1 90.9, O-H in water (O) 118.6
Formed: C-O in CC(=O)c1cc(CO)on1 79.8, C-H in benzene (c1ccccc1) 112.6
ΔH = 209.5 - 192.4 = 17.1 kcal/mol

CCC(=O)SCC1CC1 + ammonia (N) → CCC(=O)SCN + cyclopropane (C1CC1)
Broken: C-C in CCC(=O)SCC1CC1 93.4, N-H in ammonia (N) 107.2
Formed: C-N in CCC(=O)SCN 82.6, C-H in cyclopropane (C1CC1) 108.7
ΔH = 200.6 - 191.3 = 9.3 kcal/mol

O=COCF + hydrogen chloride (Cl) → O=COCCl + hydrogen fluoride (F)
Broken: C-F in O=COCF 114.5, Cl-H in hydrogen chloride (Cl) 103.0
Formed: C-Cl in O=COCCl 80.5, F-H in hydrogen fluoride (F) 136.3
ΔH = 217.5 - 216.8 = 0.7 kcal/mol

N#CCSC[N+](=O)[O-] + water (O) → O=[N+]([O-])CSCO + hydrogen cyanide (C#N)
Broken: C-C in N#CCSC[N+](=O)[O-] 111.9, O-H in water (O) 118.6
Formed: C-O in O=[N+]([O-])CSCO 90.7, C-H in hydrogen cyanide (C#N) 126.3
ΔH = 230.5 - 217.0 = 13.5 kcal/mol

CC(=O)OC1CC(C(=O)O)CO1 + water (O) → hydrogen peroxide (OO) + CC(=O)OC1CC(C=O)CO1
Broken: O-C in CC(=O)OC1CC(C(=O)O)CO1 109.7, O-H in water (O) 118.6
Formed: O-O in hydrogen peroxide (OO) 50.1, C-H in CC(=O)OC1CC(C=O)CO1 89.7
ΔH = 228.3 - 139.8 = 88.5 kcal/mol